**Bond dissociation enthalpies, computed (isolated molecules, 298.15 K, from a machine-learned potential, ±0.6 kcal/mol)**

OCC(Cl)Nc1nonc1F:

bond	radicals formed	bond dissociation enthalpy (kcal/mol)
C-O	hydroxyl radical, [OH] + [CH2]C(Cl)Nc1nonc1F	96.3
C-C	[CH2]O + Fc1nonc1N[CH]Cl	85.7
C-Cl	OC[CH]Nc1nonc1F + chlorine atom, [Cl]	79.3
C-N	OC[CH]Cl + [NH]c1nonc1F	80.8
C-N	[NH]C(Cl)CO + Fc1[c]non1	111.0
C-F	OCC(Cl)Nc1[c]non1 + fluorine atom, [F]	126.5
O-H	[O]CC(Cl)Nc1nonc1F + hydrogen atom, [H]	107.5
C-H	O[CH]C(Cl)Nc1nonc1F + hydrogen atom, [H]	95.9
C-H	OC[C](Cl)Nc1nonc1F + hydrogen atom, [H]	97.4
N-H	OCC(Cl)[N]c1nonc1F + hydrogen atom, [H]	97.5

FC(F)(F)C1CCCC(C2CC2)N1:

bond	radicals formed	bond dissociation enthalpy (kcal/mol)
C-F	fluorine atom, [F] + F[C](F)C1CCCC(C2CC2)N1	127.4
C-C	F[C](F)F + [CH]1CCCC(C2CC2)N1	93.4
C-C	FC(F)(F)C1CCC[CH]N1 + [CH]1CC1	93.7
C-H	FC(F)(F)[C]1CCCC(C2CC2)N1 + hydrogen atom, [H]	90.2
C-H	FC(F)(F)C1[CH]CCC(C2CC2)N1 + hydrogen atom, [H]	101.1
C-H	FC(F)(F)C1C[CH]CC(C2CC2)N1 + hydrogen atom, [H]	99.4
C-H	FC(F)(F)C1CC[CH]C(C2CC2)N1 + hydrogen atom, [H]	101.0
C-H	FC(F)(F)C1CCC[C](C2CC2)N1 + hydrogen atom, [H]	91.4
C-H	FC(F)(F)C1CCCC([C]2CC2)N1 + hydrogen atom, [H]	107.8
C-H	FC(F)(F)C1CCCC(C2[CH]C2)N1 + hydrogen atom, [H]	109.0
N-H	FC(F)(F)C1CCCC(C2CC2)[N]1 + hydrogen atom, [H]	96.4

CS(=O)(=O)c1cccc(NCC(=O)O)c1:

bond	radicals formed	bond dissociation enthalpy (kcal/mol)
C-S	methyl radical, [CH3] + O=C(O)CNc1cccc([S](=O)=O)c1	71.7
C-S	C[S](=O)=O + O=C(O)CNc1c[c]ccc1	83.7
C-N	CS(=O)(=O)c1c[c]ccc1 + [NH]CC(=O)O	102.3
C-N	CS(=O)(=O)c1cccc([NH])c1 + [CH2]C(=O)O	71.4
C-C	[CH2]Nc1cccc(S(C)(=O)=O)c1 + O=[C]O	84.1
C-O	CS(=O)(=O)c1cccc(NC[C]=O)c1 + hydroxyl radical, [OH]	111.0
C-H	[CH2]S(=O)(=O)c1cccc(NCC(=O)O)c1 + hydrogen atom, [H]	104.3
C-H	CS(=O)(=O)c1[c]ccc(NCC(=O)O)c1 + hydrogen atom, [H]	115.5
C-H	CS(=O)(=O)c1c[c]cc(NCC(=O)O)c1 + hydrogen atom, [H]	112.9
C-H	CS(=O)(=O)c1cc[c]c(NCC(=O)O)c1 + hydrogen atom, [H]	113.5
N-H	CS(=O)(=O)c1cccc([N]CC(=O)O)c1 + hydrogen atom, [H]	91.0
C-H	CS(=O)(=O)c1cccc(N[CH]C(=O)O)c1 + hydrogen atom, [H]	80.0
O-H	CS(=O)(=O)c1cccc(NCC([O])=O)c1 + hydrogen atom, [H]	111.4
C-H	CS(=O)(=O)c1[c]c(NCC(=O)O)ccc1 + hydrogen atom, [H]	114.6

FC(F)C(NC1CCCC1)c1ncccc1CSc1ccccc1:

bond	radicals formed	bond dissociation enthalpy (kcal/mol)
C-F	fluorine atom, [F] + F[CH]C(NC1CCCC1)c1ncccc1CSc1ccccc1	122.0
C-C	F[CH]F + [CH](NC1CCCC1)c1ncccc1CSc1ccccc1	70.7
C-N	FC(F)[CH]c1ncccc1CSc1ccccc1 + [NH]C1CCCC1	75.3
C-N	[NH]C(c1ncccc1CSc1ccccc1)C(F)F + [CH]1CCCC1	83.7
C-C	FC(F)[CH]NC1CCCC1 + [c]1ncccc1CSc1ccccc1	91.4
C-C	FC(F)C(NC1CCCC1)c1[c]cccn1 + [CH2]Sc1ccccc1	97.6
C-S	[CH2]c1cccnc1C(NC1CCCC1)C(F)F + [S]c1ccccc1	58.5
C-S	FC(F)C(NC1CCCC1)c1ncccc1C[S] + phenyl radical, [c]1ccccc1	88.8
C-H	F[C](F)C(NC1CCCC1)c1ncccc1CSc1ccccc1 + hydrogen atom, [H]	102.6
C-H	FC(F)[C](NC1CCCC1)c1ncccc1CSc1ccccc1 + hydrogen atom, [H]	85.0
N-H	FC(F)C([N]C1CCCC1)c1ncccc1CSc1ccccc1 + hydrogen atom, [H]	96.8
C-H	FC(F)C(N[C]1CCCC1)c1ncccc1CSc1ccccc1 + hydrogen atom, [H]	92.5
C-H	FC(F)C(NC1[CH]CCC1)c1ncccc1CSc1ccccc1 + hydrogen atom, [H]	96.6
C-H	FC(F)C(NC1C[CH]CC1)c1ncccc1CSc1ccccc1 + hydrogen atom, [H]	95.4
C-H	FC(F)C(NC1CCCC1)c1n[c]ccc1CSc1ccccc1 + hydrogen atom, [H]	106.9
C-H	FC(F)C(NC1CCCC1)c1nc[c]cc1CSc1ccccc1 + hydrogen atom, [H]	113.5
C-H	FC(F)C(NC1CCCC1)c1ncc[c]c1CSc1ccccc1 + hydrogen atom, [H]	112.4
C-H	FC(F)C(NC1CCCC1)c1ncccc1[CH]Sc1ccccc1 + hydrogen atom, [H]	86.4
C-H	FC(F)C(NC1CCCC1)c1ncccc1CSc1[c]cccc1 + hydrogen atom, [H]	112.9
C-H	FC(F)C(NC1CCCC1)c1ncccc1CSc1c[c]ccc1 + hydrogen atom, [H]	112.7
C-H	FC(F)C(NC1CCCC1)c1ncccc1CSc1cc[c]cc1 + hydrogen atom, [H]	113.0